Tautomeric equilibria, computed (isolated molecules, 298.15 K, ±0.6 kcal/mol)

| tautomer A | tautomer B | ΔH (A to B) (kcal/mol) | ΔG (A to B) (kcal/mol) | B at equilibrium (%) |
| --- | --- | --- | --- | --- |
| C=C(O)OC1CC(=O)N(C(C)(C)C)C1 | CC(=O)OC1CC(=O)N(C(C)(C)C)C1 | -26.1 | -26.9 | >99 |
| C=C(O)OC1C=C(O)N(C(C)(C)C)C1 | CC(=O)OC1CC(=O)N(C(C)(C)C)C1 | -52.0 | -52.7 | >99 |
| CC(=O)OC1C=C(O)N(C(C)(C)C)C1 | CC(=O)OC1CC(=O)N(C(C)(C)C)C1 | -26.2 | -26.1 | >99 |
| C=C(O)OC1CC(=O)N(C2CC2)C1 | CC(=O)OC1CC(=O)N(C2CC2)C1 | -26.1 | -26.8 | >99 |
| C=C(O)OC1C=C(O)N(C2CC2)C1 | CC(=O)OC1CC(=O)N(C2CC2)C1 | -50.2 | -51.0 | >99 |
| CC(=O)OC1C=C(O)N(C2CC2)C1 | CC(=O)OC1CC(=O)N(C2CC2)C1 | -24.0 | -24.3 | >99 |
| C=C(O)OC1CC(=O)N(N(C)C)C1 | CC(=O)OC1CC(=O)N(N(C)C)C1 | -26.1 | -26.8 | >99 |
| C=C(O)OC1C=C(O)N(N(C)C)C1 | CC(=O)OC1CC(=O)N(N(C)C)C1 | -46.8 | -47.8 | >99 |
| CC(=O)OC1C=C(O)N(N(C)C)C1 | CC(=O)OC1CC(=O)N(N(C)C)C1 | -20.7 | -21.3 | >99 |